Computed geometry (isolated molecules, Å, at the energy minimum)

34
C12H16N4O2
H -1.875 -1.537 -2.657
H -0.141 0.618 -1.483
C 1.835 3.395 3.272
C 0.337 2.330 1.447
H -0.517 -0.806 2.185
C 1.887 3.851 1.951
O -2.217 0.597 -0.158
C -2.245 -0.746 -0.607
C -1.331 0.743 0.910
H 1.009 -3.107 0.003
H 1.823 -0.082 -2.715
H 2.553 4.653 1.659
H 2.442 3.822 4.055
H 2.463 -1.741 -1.263
C 1.078 -0.830 -2.449
C -1.427 -1.615 0.359
H 0.407 -0.497 0.712
H 1.016 -1.553 -3.278
N 1.031 2.406 3.623
C -1.324 -1.174 -1.790
H -1.985 -2.264 1.031
H -1.363 -3.227 -1.063
H -3.285 -1.029 -0.753
N 1.131 3.321 1.013
H 0.821 -3.415 -1.729
C -0.269 -0.161 -2.231
C -0.794 -2.317 -0.870
H -0.597 0.333 -3.146
C -0.596 -0.582 1.126
N 0.262 1.848 2.688
H -1.865 1.099 1.789
O -0.433 1.800 0.508
C 0.684 -2.660 -0.939
N 1.490 -1.473 -1.204
SMILES: c1cnc(O[C@@H]2C[C@@H]3[C@@H]4CNCC[C@@H]4[C@@H]3O2)nn1